Conformers (computed, gas phase, atoms numbered as in the SMILES, hydrogens last, ±0.1 kcal/mol)

C[C@@H]1C[C@H](O[C@@H](C)N)C[C@H]2OCCCC[C@H]2C1

conformer: shape | energy above the lowest (kcal/mol)
1: C3-C4-O5-C6 84°; C4-O5-C6-C7 83°; O5-C6-N8-H29 -62° | 0.00
2: C3-C4-O5-C6 164°; C4-O5-C6-C7 170°; O5-C6-N8-H29 -77° | 0.12
3: C3-C4-O5-C6 126°; C4-O5-C6-C7 73°; O5-C6-N8-H29 54° | 0.52
4: C3-C4-O5-C6 127°; C4-O5-C6-C7 71°; O5-C6-N8-H29 54° | 0.52
5: C3-C4-O5-C6 62°; C4-O5-C6-C7 64°; O5-C6-N8-H29 -61° | 0.72

C[C@@H]1C[C@@H](OC(F)(F)F)CC[C@@H](N(C)CCO)[C@@H]1CN

1: C3-C4-O5-C6 -123°; C4-O5-C6-F7 61°; C11-C12-N13-C14 -75°; C12-N13-C15-C16 146°; N13-C15-C16-O17 -50°; hydrogen bond O17-H···N13 2.13 Å | 0.00
2: C3-C4-O5-C6 -76°; C4-O5-C6-F7 71°; C11-C12-N13-C14 50°; C12-N13-C15-C16 -83°; N13-C15-C16-O17 -55°; hydrogen bond O17-H···N13 2.21 Å | 1.80
3: C3-C4-O5-C6 -98°; C4-O5-C6-F7 -64°; C11-C12-N13-C14 167°; C12-N13-C15-C16 152°; N13-C15-C16-O17 -54°; hydrogen bond O17-H···N13 2.24 Å | 3.38
4: C3-C4-O5-C6 -74°; C4-O5-C6-F7 73°; C11-C12-N13-C14 50°; C12-N13-C15-C16 -79°; N13-C15-C16-O17 -179° | 4.70
5: C3-C4-O5-C6 -110°; C4-O5-C6-F7 -61°; C11-C12-N13-C14 45°; C12-N13-C15-C16 64°; N13-C15-C16-O17 179° | 5.69

C[C@@H]1C[C@@H](OC(F)(F)F)CC[C@H](N(C)CCO)[C@@H]1CN

1: C3-C4-O5-C6 -102°; C4-O5-C6-F7 56°; C11-C12-N13-C14 28°; C12-N13-C15-C16 136°; N13-C15-C16-O17 -79°; hydrogen bond O17-H···N20 1.89 Å; hydrogen bond N20-H···N13 2.26 Å | 0.00
2: C3-C4-O5-C6 -133°; C4-O5-C6-F7 -57°; C11-C12-N13-C14 84°; C12-N13-C15-C16 -154°; N13-C15-C16-O17 60°; hydrogen bond O17-H···N20 1.96 Å | 1.29
3: C3-C4-O5-C6 -132°; C4-O5-C6-F7 -57°; C11-C12-N13-C14 -33°; C12-N13-C15-C16 158°; N13-C15-C16-O17 -50°; hydrogen bond O17-H···N13 2.16 Å | 2.63
4: C3-C4-O5-C6 86°; C4-O5-C6-F7 -159°; C11-C12-N13-C14 47°; C12-N13-C15-C16 109°; N13-C15-C16-O17 52°; hydrogen bond O17-H···N13 2.25 Å | 6.15
5: C3-C4-O5-C6 -93°; C4-O5-C6-F7 -63°; C11-C12-N13-C14 -167°; C12-N13-C15-C16 -146°; N13-C15-C16-O17 -175° | 6.39

C[C@@H]1C[C@H](OC(F)(F)F)CCN1

1: C3-C4-O5-C6 105°; C4-O5-C6-F7 -57°; C1 on C2 equatorial; O5 on C4 equatorial | 0.00
2: C3-C4-O5-C6 171°; C4-O5-C6-F7 -164°; C1 on C2 equatorial; O5 on C4 equatorial | 0.71
3: C3-C4-O5-C6 65°; C4-O5-C6-F7 43°; C1 on C2 equatorial; O5 on C4 equatorial | 1.53
4: C3-C4-O5-C6 -86°; C4-O5-C6-F7 167°; C1 on C2 equatorial; O5 on C4 equatorial | 2.85
5: C3-C4-O5-C6 -87°; C4-O5-C6-F7 -74°; C1 on C2 equatorial; O5 on C4 equatorial | 3.52

C[C@@H]1C[C@H](OC(F)(F)F)CCN1C(=O)O

1: C3-C4-O5-C6 103°; C4-O5-C6-F7 -57°; C11-N12-C13-O14 -157°; N12-C13-O15-H27 178° | 0.00
2: C3-C4-O5-C6 100°; C4-O5-C6-F7 63°; C11-N12-C13-O14 0°; N12-C13-O15-H27 -179° | 0.28
3: C3-C4-O5-C6 171°; C4-O5-C6-F7 -43°; C11-N12-C13-O14 -157°; N12-C13-O15-H27 178° | 0.73
4: C3-C4-O5-C6 65°; C4-O5-C6-F7 163°; C11-N12-C13-O14 15°; N12-C13-O15-H27 -178° | 1.33

C[C@@H]1CCC[C@H](NN)[C@H]1CS[C@@H]1N[C@@H](C)C[C@@H](OC(F)(F)F)O1

1: C5-C6-N7-N8 81°; C6-N7-N8-H36 29°; C6-C9-C10-S11 -99°; C9-C10-S11-C12 168°; C10-S11-C12-N13 -57° | 0.00
2: C5-C6-N7-N8 66°; C6-N7-N8-H36 -85°; C6-C9-C10-S11 61°; C9-C10-S11-C12 -144°; C10-S11-C12-N13 -174° | 0.14
3: C5-C6-N7-N8 -58°; C6-N7-N8-H36 107°; C6-C9-C10-S11 -93°; C9-C10-S11-C12 117°; C10-S11-C12-N13 -178°; C1 on C2 equatorial; N7 on C6 equatorial; C10 on C9 equatorial; S11 on C12 axial; C15 on C14 equatorial; O18 on C17 equatorial | 1.33
4: C5-C6-N7-N8 165°; C6-N7-N8-H36 89°; C6-C9-C10-S11 -68°; C9-C10-S11-C12 -77°; C10-S11-C12-N13 -155° | 1.45
5: C5-C6-N7-N8 75°; C6-N7-N8-H36 -85°; C6-C9-C10-S11 -87°; C9-C10-S11-C12 -84°; C10-S11-C12-N13 62° | 2.92